Computed dissociation curves of F/C=C/CBr and aniline, Nc1ccccc1, Br···C (gas phase, molecules kept rigid in the shapes that they have in contact, zero with the same shapes far apart, ±0.4 kJ/mol)

distance (Å): interaction energy (kJ/mol)
3.40: -21.3
3.60: -29.3
3.80: -31.1
4.00: -29.9
4.20: -27.2
4.50: -22.6
4.80: -18.2
5.30: -12.4
5.80: -8.4
6.80: -3.9
7.80: -2.0
9.80: -0.6